# Computed conformers (isolated molecules, atoms numbered as in the SMILES, hydrogens last, ±0.1 kcal/mol)

## CC(=O)O[C@@H]1C=C[C@H](OC(C)=O)C=C1

conformer: shape | relative energy (kcal/mol)
1: C1-C2-O4-C5 -180°; C2-O4-C5-C6 -157°; C7-C8-O9-C10 80°; C8-O9-C10-C11 -180° | 0.00
2: C1-C2-O4-C5 179°; C2-O4-C5-C6 -157°; C7-C8-O9-C10 81°; C8-O9-C10-C11 179° | 0.02
3: C1-C2-O4-C5 179°; C2-O4-C5-C6 -80°; C7-C8-O9-C10 80°; C8-O9-C10-C11 180° | 0.07
4: C1-C2-O4-C5 179°; C2-O4-C5-C6 -79°; C7-C8-O9-C10 -64°; C8-O9-C10-C11 179° | 3.18

## CSc1cncc(COc2ccccc2)n1

1: C1-S2-C3-C4 179°; C6-C7-C8-O9 -19°; C7-C8-O9-C10 -75°; C8-O9-C10-C11 2° | 0.00
2: C1-S2-C3-C4 179°; C6-C7-C8-O9 -28°; C7-C8-O9-C10 -73°; C8-O9-C10-C11 -1° | 0.05
3: C1-S2-C3-C4 180°; C6-C7-C8-O9 1°; C7-C8-O9-C10 -179°; C8-O9-C10-C11 -1° | 0.20
4: C1-S2-C3-C4 178°; C6-C7-C8-O9 -110°; C7-C8-O9-C10 -99°; C8-O9-C10-C11 -164° | 1.79